Computed geometry (isolated molecules, Å, at the energy minimum)

31
C10H18N2O
H 2.1571 1.7765 -2.4118
C -1.2726 1.9527 -1.8657
H 0.4019 3.1912 -1.3947
H 0.2068 -3.2873 3.0848
H 0.2474 -1.7804 3.9867
H 0.7432 -1.3052 -0.9474
C -0.9259 -1.5823 1.0893
C 1.3984 0.7245 -0.6977
H -1.3397 -0.5533 -1.6426
H -2.3620 1.3015 -0.2670
C 0.4545 -0.4217 -0.3684
H -1.6006 1.3077 -2.6957
C 0.1463 2.4283 -2.1333
C 0.1265 -2.2061 2.9933
C 1.2076 -1.6610 1.9829
H 0.1076 0.1417 1.6381
N -1.4024 1.2629 -0.5843
H -0.7567 -2.5503 0.5944
C 1.2125 1.3360 -2.0890
H -1.9360 2.8169 -1.8478
C 0.3456 -0.7823 1.0976
C -1.0575 -0.1417 -0.6627
H -1.5241 -0.9846 2.8943
H 2.4175 0.3461 -0.5967
H 1.6427 -2.4858 1.4177
H 2.0129 -1.1343 2.4894
H 0.9782 0.5507 -2.8152
H 0.1627 2.9103 -3.1138
O -1.8354 -0.8178 0.3384
H 1.2774 1.5095 0.0516
N -1.2336 -1.8622 2.4749
SMILES: C1CC[C@H]2[C@@H]3CCN[C@H]3O[C@H]2NC1

35
C10H17N5OS2
C -0.3396 -2.2777 2.1568
H 1.1407 2.6079 -0.1082
C 2.9490 1.7803 0.0223
H -2.9341 -1.4558 -0.8648
O -1.0665 -2.2420 0.9613
C -1.4673 0.6002 0.2851
H 0.6766 -2.1089 -0.1040
C 0.7745 0.0243 1.3788
H -2.6090 -1.9695 -2.5120
H -0.9384 -2.9467 -1.4683
H -2.9349 0.3116 -2.8145
H 0.3329 2.0487 2.0219
H -3.0447 1.4917 -0.8330
H 1.6884 -0.5537 1.2155
C -2.0395 1.1159 -1.0324
H 0.6267 -2.7682 1.9989
N 3.3260 2.2919 -1.2051
H -2.1799 -0.0667 0.7685
H 0.4254 0.2526 -0.7107
H 1.9202 1.4568 2.4862
N -0.9112 -1.9425 -1.3642
H -1.1946 0.1307 -2.7732
S 5.0849 0.8751 -0.3569
H -1.3594 1.4441 0.9687
H -0.9192 -2.8350 2.8873
C -0.3145 -1.6371 -0.1097
C 1.1863 1.4658 1.6810
C -2.0946 0.0756 -2.1599
C -2.2196 -1.3697 -1.6907
N 4.4979 1.8708 -1.5384
H -1.4576 1.9755 -1.3750
N 1.7582 2.1591 0.5452
N 3.7964 0.9694 0.6279
S -0.0287 -0.6376 2.8667
C -0.1310 -0.1366 0.1490
SMILES: C1CC[C@H]2[C@@H](CNc3nnsn3)SCO[C@H]2NC1

35
C10H17N5OS2
H -0.4615 2.6618 2.2096
H -1.5816 -0.5721 -0.2639
H 0.1618 -0.2642 -1.9677
C 2.7470 0.0504 -2.3846
C 1.5054 0.7427 0.4483
C 0.6623 -0.9502 -1.2766
O 1.0032 1.4594 1.5788
C -3.6836 -1.1294 1.4677
H 1.0411 1.7994 -1.2275
C 0.5241 -0.4146 0.1465
H 2.0962 -1.9780 -2.4976
H 2.4411 0.3174 0.8069
H 2.0983 0.3993 -3.1937
C 2.1014 -1.1814 -1.7527
N -3.3428 -2.2938 0.9461
N -2.8109 -0.2824 2.0720
H 3.6976 -0.2269 -2.8470
C -1.3897 -0.4537 1.8544
C 2.9979 1.2062 -1.4213
H -3.1483 0.6654 2.1265
S -1.2610 1.7065 0.1151
H 0.4085 3.2691 0.7759
H 3.3594 2.0692 -1.9821
N -5.7200 -1.7108 0.8641
H 2.7152 -1.5472 -0.9231
C -0.9394 -0.0486 0.4485
S -4.7284 -2.9579 0.4186
H -0.8514 0.1189 2.6057
C 0.0033 2.3845 1.2674
H 0.7965 -1.2218 0.8352
H 0.1060 -1.8886 -1.3238
N -5.0219 -0.7830 1.4217
N 1.8434 1.6241 -0.6352
H -1.1570 -1.5082 2.0041
H 3.7881 0.9384 -0.7164
SMILES: C1CC[C@H]2[C@@H](NC1)OCS[C@@H]2CNc1nnsn1

35
C10H17N5OS2
H -2.0198 -0.3330 -1.9234
H -3.4651 -0.7604 -1.0157
C -2.3775 -0.7149 -0.9693
C -0.7183 -2.4705 -1.3916
C 2.2679 1.2341 1.0351
C -0.4656 0.5345 0.2243
C -0.1219 1.1064 1.6037
S -2.5570 -0.4719 1.7714
H -1.1284 -1.4757 3.3611
N 1.0852 1.8563 1.6293
S 1.1779 -2.7576 -2.7553
C 1.3923 1.2580 -1.3715
N -0.1257 -1.8565 -2.4000
C -0.0552 1.4666 -0.9217
H -0.9291 1.7744 1.9202
H 1.5426 1.7723 -2.3229
H -2.1300 -2.5509 0.0247
C -1.9703 0.2160 0.1761
H 2.2108 0.1406 1.0716
H -2.5125 1.1583 0.0562
N -1.8707 -2.0606 -0.8162
H 1.5278 0.1924 -1.5763
N 0.9424 -3.9060 -1.5893
H -0.6989 1.2733 -1.7813
N -0.1226 -3.6276 -0.9185
H -0.5324 -1.7584 1.7142
C -0.9446 -1.0104 2.3952
H 1.2611 2.1568 2.5761
H 3.1336 1.5209 1.6310
O -0.0426 0.0475 2.5865
H -0.2207 2.5040 -0.6230
H 2.4774 2.8180 -0.3594
H 0.0881 -0.4017 0.1067
C 2.4625 1.7269 -0.3918
H 3.4391 1.3988 -0.7560
SMILES: C1CC[C@@H]2[C@@H](CNc3nnsn3)SCO[C@H]2NC1

31
C10H17NO3
C -2.0943 0.5520 2.3357
H -1.9577 0.2511 -0.2809
C 1.8515 -0.5536 -1.0139
H 3.6021 0.4758 -1.7446
H 0.1488 -1.4465 -2.0880
H -0.1876 0.2415 3.2971
H 2.2732 -1.5592 -0.9181
H -3.3188 -1.0136 1.5623
H 0.8895 -0.7736 1.8911
H -1.7709 -1.5784 2.1461
H -2.5719 1.3434 1.7538
C 2.6117 0.1899 -2.0913
H -2.6136 0.5022 3.2966
N 1.9062 0.1258 0.2788
H 1.9098 1.1290 0.1286
C -1.7267 -0.7209 0.1532
H -2.2447 -1.4684 -0.4514
H 0.6497 0.3651 -3.6687
C -0.6574 0.9536 2.6083
O 1.9354 1.3861 -2.4468
O -0.1430 0.5779 -1.7898
C -0.2323 -0.9767 0.0287
H 0.1627 2.0195 -3.1515
H 2.7144 -0.4502 -2.9752
C -2.2557 -0.7695 1.5895
C 0.6711 -0.1719 1.0017
O 0.1259 1.0525 1.4301
C 0.6253 1.0895 -2.8397
H -0.6269 1.9388 3.0715
H -0.0370 -2.0365 0.2251
C 0.3613 -0.6747 -1.3385
SMILES: C1CC[C@H]2[C@H]3OCOC[C@H]3N[C@H]2OC1

31
C10H17NO3
O -2.7610 -1.3387 2.0862
H -0.7121 -1.6832 0.5543
H 1.0775 -0.4137 2.4819
H 1.9836 0.8605 0.9518
O 2.0622 -0.6582 -0.4058
H -2.9862 0.6597 2.4753
H -0.8941 1.0601 1.8212
H -1.2443 -2.4505 2.8413
C -1.4092 -1.4211 2.5357
C 0.0447 0.7790 -0.0954
C 1.3232 0.1004 0.5211
H -1.2579 -0.7597 3.4003
H -4.1440 -0.1036 1.3255
H 3.6849 -0.3414 -1.5652
C -0.3359 0.3202 -1.5002
C 2.7103 0.1190 -1.4021
C -0.9985 0.3956 0.9475
H 2.5377 0.6116 -3.4687
H -0.3694 -0.7697 -1.5506
H 0.0744 0.7844 -3.5539
H -1.3508 0.6745 -1.6837
C -3.1101 -0.0535 1.6475
H 2.8809 1.1379 -1.0335
O -2.3518 0.3946 0.5467
H 1.7590 -0.8939 -3.0031
C 1.9232 0.1415 -2.6966
H 0.7552 1.9279 -2.4183
C -0.5467 -0.9850 1.3777
N 0.8836 -0.8160 1.5744
H 0.1863 1.8613 -0.1189
C 0.5853 0.8602 -2.5926
SMILES: C1CC[C@H]2[C@H]3OCOC[C@@H]3N[C@H]2OC1